Isomers, computed (gas phase, 298.15 K)

C10H13FN2 (±0.2 kcal/mol)

isomer: relative enthalpy (kcal/mol)
C/N=C(\CN)Cc1ccc(F)cc1: 0.6
C/N=C(/CN)Cc1ccc(F)cc1: 0.0

C9H16O (±0.2 kcal/mol)

CC(C)/C=C\C=C/CCO: 2.4
CC(C)/C=C\C=C\CCO: 1.2
CC(C)/C=C/C=C\CCO: 0.8
CC(C)/C=C/C=C/CCO: 0.0

C10H18N2O3 (±0.2 kcal/mol)

O=[N+]([O-])[C@H]1CNCCC[C@H]2CCOC[C@@H]21: 2.6
O=[N+]([O-])[C@H]1CNCCC[C@H]2CCOC[C@H]21: 2.5
O=[N+]([O-])[C@H]1CNCCC[C@@H]2CCOC[C@H]21: 1.2
O=[N+]([O-])[C@H]1CNCCC[C@@H]2CCOC[C@@H]21: 0.0

C7H11OPS (±0.5 kcal/mol)

CP(C)COc1ccsc1: 11.2
CP(C)c1ccc(CO)s1: 0.0

C13H12FNO (±0.7 kcal/mol)

C=C[C@H](C)Oc1ncc2ccccc2c1F: 18.8
CC(=O)Cc1ccc(-c2ccc(F)cc2)[nH]1: 0.0

C13H17NO3S (±0.3 kcal/mol)

NS(=O)(=O)c1cccc(O[C@]23CCC[C@@H]2CC3)c1: 20.6
NS(=O)(=O)c1cccc(O[C@]23CCC[C@H]2CC3)c1: 0.0

C11H14N2O2 (±0.7 kcal/mol)

CC(=O)N[C@H](C)NC(=O)c1ccccc1: 2.1
CC[C@H](NC(=O)c1ccccc1)C(N)=O: 0.0

C7H12F3N (±0.2 kcal/mol)

N[C@@H]1CC[C@H](C(F)(F)F)CC1: 2.5
N[C@@H]1CC[C@@H](C(F)(F)F)CC1: 0.0